Bond lengths and angles of COC[P@@](C)[C@@H]1CCCO[C@H]1OC(F)(F)F (computed, gas phase, atoms numbered as in the SMILES, hydrogens last):

bond: length (Å)
C1-O2: 1.413
O2-C3: 1.411
C3-P4: 1.844
P4-C5: 1.838
P4-C6: 1.865
C6-C7: 1.533
C7-C8: 1.526
C8-C9: 1.515
C9-O10: 1.432
O10-C11: 1.383
C11-O12: 1.454
O12-C13: 1.338
C13-F14: 1.334
C13-F15: 1.341
C13-F16: 1.324
C11-C6: 1.520

angle: value (degrees)
C1-O2-C3: 111.8
O2-C3-P4: 111.9
C3-P4-C5: 98.7
C3-P4-C6: 99.7
C5-P4-C6: 97.7
P4-C6-C7: 110.3
P4-C6-C11: 111.5
C7-C6-C11: 109.6
C6-C7-C8: 110.4
C7-C8-C9: 110.0
C8-C9-O10: 111.6
C9-O10-C11: 114.0
O10-C11-O12: 110.9
O10-C11-C6: 114.0